# Computed tautomers (gas phase, 298.15 K, ±0.6 kcal/mol)

tautomer A: tautomer B, ΔH (A to B) (kcal/mol), ΔG (A to B) (kcal/mol)
COC(CC(C)=O)=NCc1ccc(C#N)cc1: COC(C=C(C)O)=NCc1ccc(C#N)cc1, 1.0, 1.6
COC(CC(C)=O)=NCc1ccc(C#N)cc1: C=C(O)CC(=NCc1ccc(C#N)cc1)OC, 12.7, 13.3
COC(CC(C)=O)=NCc1ccc(C#N)cc1: C=C(O)C=C(NCc1ccc(C#N)cc1)OC, 19.3, 20.0
COC(CC(C)C)=NCCC(=O)O: COC(CC(C)C)=NCC=C(O)O, 21.5, 21.2
COC(CC(N)=O)=NCC(F)(F)F: COC(=CC(N)=O)NCC(F)(F)F, 0.2, 0.8
COC(CC(N)=O)=NCC(F)(F)F: COC(C=C(N)O)=NCC(F)(F)F, 8.6, 9.4
COC(CC(N)=O)=NCC(F)(F)F: COC(=CC(=N)O)NCC(F)(F)F, 14.6, 15.5
COC(CC(N)=O)=NCC(F)(F)F: COC(CC(=N)O)=NCC(F)(F)F, 13.0, 13.2